# Enthalpies of homolysis of CC(=O)c1ccncc1O (computed, isolated molecules, 298.15 K, machine-learned potential, ±0.5 kcal/mol)

{"bond": "C-O", "radicals_formed": "CC(=O)c1[c]cncc1 + hydroxyl radical, [OH]", "enthalpy_of_homolysis_kcal_per_mol": 116.6}
{"bond": "C-H", "radicals_formed": "CC(=O)c1[c]cncc1O + hydrogen atom, [H]", "enthalpy_of_homolysis_kcal_per_mol": 111.8}
{"bond": "C-H", "radicals_formed": "CC(=O)c1c[c]ncc1O + hydrogen atom, [H]", "enthalpy_of_homolysis_kcal_per_mol": 109.1}
{"bond": "C-H", "radicals_formed": "CC(=O)c1ccn[c]c1O + hydrogen atom, [H]", "enthalpy_of_homolysis_kcal_per_mol": 108.1}
{"bond": "C-C", "radicals_formed": "acetyl radical, C[C]=O + Oc1[c]ccnc1", "enthalpy_of_homolysis_kcal_per_mol": 103.1}
{"bond": "C-H", "radicals_formed": "[CH2]C(=O)c1ccncc1O + hydrogen atom, [H]", "enthalpy_of_homolysis_kcal_per_mol": 96.8}
{"bond": "O-H", "radicals_formed": "CC(=O)c1ccncc1[O] + hydrogen atom, [H]", "enthalpy_of_homolysis_kcal_per_mol": 95.1}
{"bond": "C-C", "radicals_formed": "methyl radical, [CH3] + O=[C]c1ccncc1O", "enthalpy_of_homolysis_kcal_per_mol": 88.5}